## Enthalpies of homolysis, computed (gas phase, 298.15 K, ±1.9 kJ/mol)

### O=C(O)CC(O)S

bond	radicals formed	enthalpy of homolysis (kJ/mol)
C-S	O=C(O)C[CH]O + sulfanyl radical, [SH]	296
C-C	[CH2]C(=O)O + O[CH]S	339
S-H	O=C(O)CC(O)[S] + hydrogen atom, [H]	368
C-H	O=C(O)C[C](O)S + hydrogen atom, [H]	385
C-O	O=C(O)C[CH]S + hydroxyl radical, [OH]	385
C-C	O=[C]O + [CH2]C(O)S	388
C-H	O=C(O)[CH]C(O)S + hydrogen atom, [H]	393
O-H	[O]C(S)CC(=O)O + hydrogen atom, [H]	443
C-O	O=[C]CC(O)S + hydroxyl radical, [OH]	463
O-H	[O]C(=O)CC(O)S + hydrogen atom, [H]	466

### CC(C)CCC1CC1

bond	radicals formed	enthalpy of homolysis (kJ/mol)
C-C	[CH2]C(C)C + [CH2]C1CC1	360
C-C	isopropyl radical, C[CH]C + [CH2]CC1CC1	365
C-C	methyl radical, [CH3] + C[CH]CCC1CC1	368
C-H	CC(C)C[CH]C1CC1 + hydrogen atom, [H]	403
C-H	C[C](C)CCC1CC1 + hydrogen atom, [H]	404
C-C	[CH2]CC(C)C + [CH]1CC1	410
C-H	CC(C)[CH]CC1CC1 + hydrogen atom, [H]	416
C-H	[CH2]C(C)CCC1CC1 + hydrogen atom, [H]	425
C-H	CC(C)CC[C]1CC1 + hydrogen atom, [H]	443
C-H	CC(C)CCC1[CH]C1 + hydrogen atom, [H]	455

### Nc1c[nH]c(CO)n1

bond	radicals formed	enthalpy of homolysis (kJ/mol)
C-O	[CH2]c1nc(N)c[nH]1 + hydroxyl radical, [OH]	333
N-H	NC1=C[N]C(CO)=N1 + hydrogen atom, [H]	335
C-H	Nc1c[nH]c([CH]O)n1 + hydrogen atom, [H]	339
N-H	[NH]c1c[nH]c(CO)n1 + hydrogen atom, [H]	359
O-H	Nc1c[nH]c(C[O])n1 + hydrogen atom, [H]	438
C-C	Nc1c[nH][c]n1 + [CH2]O	445
C-N	amino radical, [NH2] + OCc1n[c]c[nH]1	453
C-H	Nc1[c][nH]c(CO)n1 + hydrogen atom, [H]	469

### C=CC(CC#N)OC#N

bond	radicals formed	enthalpy of homolysis (kJ/mol)
C-O	C=C[CH]CC#N + N#C[O]	217
C-C	C=C[CH]OC#N + [CH2]C#N	285
C-H	C=C[C](CC#N)OC#N + hydrogen atom, [H]	366
C-H	C=CC([CH]C#N)OC#N + hydrogen atom, [H]	400
C-C	vinyl radical, [CH]=C + N#CC[CH]OC#N	433
C-O	C=CC([O])CC#N + [C]#N	457
C-H	C=[C]C(CC#N)OC#N + hydrogen atom, [H]	464
C-H	[CH]=CC(CC#N)OC#N + hydrogen atom, [H]	471
C-C	[CH2]C(C=C)OC#N + [C]#N	497

### O=CCC(=O)C=CBr

bond	radicals formed	enthalpy of homolysis (kJ/mol)
C-C	[CH2]C=O + O=[C]C=CBr	316
C-C	formyl radical, [CH]=O + [CH2]C(=O)C=CBr	316
C-Br	[CH]=CC(=O)CC=O + bromine atom, [Br]	333
C-H	O=[C]CC(=O)C=CBr + hydrogen atom, [H]	376
C-H	O=C[CH]C(=O)C=CBr + hydrogen atom, [H]	379
C-C	O=[C]CC=O + [CH]=CBr	397
C-H	O=CCC(=O)C=[C]Br + hydrogen atom, [H]	452
C-H	O=CCC(=O)[C]=CBr + hydrogen atom, [H]	460

### NCCSCBr

bond	radicals formed	enthalpy of homolysis (kJ/mol)
C-Br	[CH2]SCCN + bromine atom, [Br]	263
C-S	NCC[S] + [CH2]Br	305
C-S	[CH2]CN + [S]CBr	321
C-C	[CH2]N + [CH2]SCBr	323
C-N	amino radical, [NH2] + [CH2]CSCBr	356
C-H	N[CH]CSCBr + hydrogen atom, [H]	373
C-H	NCCS[CH]Br + hydrogen atom, [H]	387
C-H	NC[CH]SCBr + hydrogen atom, [H]	398
N-H	[NH]CCSCBr + hydrogen atom, [H]	418